Isomers (calculated, isolated molecules, 298.15 K)

C12H17NOS (±0.011 eV):

{"isomer": "c1cc2c(s1)OC[C@H]1NCCC[C@@H]1CC2", "enthalpy_above_the_lowest_of_these_ev": 0.000}
{"isomer": "c1cc2c(s1)OC[C@H]1NCCC[C@H]1CC2", "enthalpy_above_the_lowest_of_these_ev": 0.073}

C9H10N2O2 (±0.02 eV):

{"isomer": "O=C(O)C/C=N/Cc1ccncc1", "enthalpy_above_the_lowest_of_these_ev": 0.000}
{"isomer": "CC(=O)O/C=N\\Cc1ccncc1", "enthalpy_above_the_lowest_of_these_ev": 0.173}
{"isomer": "COC(=O)C/N=C/c1ccncc1", "enthalpy_above_the_lowest_of_these_ev": 0.438}
{"isomer": "COC(=O)/C=N/Cc1ccncc1", "enthalpy_above_the_lowest_of_these_ev": 0.646}
{"isomer": "C/C=N/Cc1ccc([N+](=O)[O-])cc1", "enthalpy_above_the_lowest_of_these_ev": 2.914}
{"isomer": "O=[N+]([O-])/C=N/CCc1ccccc1", "enthalpy_above_the_lowest_of_these_ev": 3.155}